## Conformers, calculated (gas phase, atoms numbered as in the SMILES, hydrogens last, machine-learned potential, ±0.1 kcal/mol)

### COC[P@](C)c1cnnc(CBr)c1

conformer,shape,relative energy (kcal/mol)
1,C1-O2-C3-P4 172°; O2-C3-P4-C5 47°; C3-P4-C6-C7 -115°; N9-C10-C11-Br12 112°,0.00
2,C1-O2-C3-P4 179°; O2-C3-P4-C5 47°; C3-P4-C6-C7 -114°; N9-C10-C11-Br12 -117°,0.19
3,C1-O2-C3-P4 -178°; O2-C3-P4-C5 45°; C3-P4-C6-C7 174°; N9-C10-C11-Br12 114°,0.30
4,C1-O2-C3-P4 180°; O2-C3-P4-C5 43°; C3-P4-C6-C7 53°; N9-C10-C11-Br12 109°,0.50
5,C1-O2-C3-P4 112°; O2-C3-P4-C5 50°; C3-P4-C6-C7 -88°; N9-C10-C11-Br12 115°,0.53

### COC[P@](C)c1ncsn1

conformer,shape,relative energy (kcal/mol)
1,C1-O2-C3-P4 174°; O2-C3-P4-C5 46°; C3-P4-C6-N7 -53°,0.00
2,C1-O2-C3-P4 173°; O2-C3-P4-C5 44°; C3-P4-C6-N7 139°,0.61
3,C1-O2-C3-P4 77°; O2-C3-P4-C5 31°; C3-P4-C6-N7 -55°,0.72
4,C1-O2-C3-P4 -177°; O2-C3-P4-C5 -72°; C3-P4-C6-N7 161°,1.61

19
COC[P@](C)c1ncsn1 conformer 1, 0.00 kcal/mol
C -0.481 -0.509 -2.583
O 0.140 -0.144 -1.369
C -0.384 1.063 -0.866
P 0.282 1.459 0.802
C 2.067 1.145 0.558
C -0.195 -0.111 1.602
N -1.503 -0.527 1.524
C -1.623 -1.629 2.215
S -0.159 -2.109 2.939
N 0.658 -0.822 2.310
H -0.021 -1.436 -2.914
H -1.554 -0.666 -2.441
H -0.335 0.260 -3.347
H -1.474 1.007 -0.769
H -0.146 1.901 -1.535
H 2.551 1.121 1.532
H 2.485 1.970 -0.018
H 2.241 0.205 0.042
H -2.548 -2.176 2.317

19
COC[P@](C)c1ncsn1 conformer 2, 0.61 kcal/mol
C -2.429 -0.027 -1.399
O -1.389 0.201 -0.472
C -1.189 -0.920 0.359
P 0.282 -0.718 1.443
C 0.069 1.010 2.006
C 1.514 -0.453 0.117
N 2.492 0.501 0.256
C 3.280 0.435 -0.785
S 2.811 -0.780 -1.880
N 1.530 -1.230 -0.948
H -2.535 0.876 -1.993
H -2.189 -0.868 -2.055
H -3.373 -0.236 -0.887
H -1.027 -1.825 -0.237
H -2.064 -1.089 1.000
H -0.188 1.675 1.185
H 0.995 1.340 2.470
H -0.722 1.028 2.756
H 4.131 1.081 -0.935

19
COC[P@](C)c1ncsn1 conformer 3, 0.72 kcal/mol
C -1.813 0.337 -0.737
O -0.896 0.491 -1.801
C 0.313 1.109 -1.430
P 1.580 0.088 -0.527
C 1.248 -1.573 -1.212
C 0.777 -0.071 1.104
N 0.393 1.071 1.769
C -0.079 0.727 2.938
S -0.026 -0.956 3.193
N 0.633 -1.235 1.707
H -2.760 0.047 -1.183
H -1.498 -0.440 -0.036
H -1.939 1.275 -0.189
H 0.791 1.414 -2.361
H 0.138 2.007 -0.826
H 0.189 -1.817 -1.199
H 1.608 -1.595 -2.240
H 1.799 -2.311 -0.632
H -0.458 1.431 3.663

19
COC[P@](C)c1ncsn1 conformer 4, 1.61 kcal/mol
C -1.614 0.012 2.994
O -0.397 -0.112 2.291
C -0.619 -0.356 0.919
P 1.049 -0.583 0.163
C 1.653 1.149 0.215
C 0.511 -0.629 -1.582
N 1.447 -0.400 -2.563
C 0.869 -0.554 -3.725
S -0.775 -0.977 -3.587
N -0.719 -0.945 -1.938
H -2.209 0.844 2.606
H -1.368 0.200 4.036
H -2.203 -0.906 2.920
H -1.212 -1.263 0.764
H -1.153 0.481 0.452
H 2.535 1.234 -0.418
H 0.895 1.856 -0.121
H 1.931 1.379 1.242
H 1.378 -0.431 -4.668

### COC[P@](C)c1nnc2nnoc2n1

conformer,shape,relative energy (kcal/mol)
1,C1-O2-C3-P4 175°; O2-C3-P4-C5 48°; C3-P4-C6-N7 -50°,0.00
2,C1-O2-C3-P4 176°; O2-C3-P4-C5 48°; C3-P4-C6-N7 134°,0.14
3,C1-O2-C3-P4 -176°; O2-C3-P4-C5 -68°; C3-P4-C6-N7 -38°,2.01
4,C1-O2-C3-P4 -177°; O2-C3-P4-C5 -68°; C3-P4-C6-N7 145°,2.24